# Reaction enthalpies from bond strengths (calculated, isolated molecules, 298.15 K, bond dissociation enthalpies in kcal/mol, from a machine-learned potential, ±0.6 kcal/mol)

CC(=O)OCCCCCC(C)(C)C + water, O → peracetic acid, CC(=O)OO + CCCCCC(C)(C)C
Broken: O-C in CC(=O)OCCCCCC(C)(C)C 89.3, O-H in water, O 118.6
Formed: O-O in peracetic acid, CC(=O)OO 45.8, C-H in CCCCCC(C)(C)C 101.4
ΔH = 207.9 - 147.2 = 60.7 kcal/mol

CC(=O)Nc1cc([N+](=O)[O-])ccc1O + methane, C → acetone, CC(C)=O + Nc1cc([N+](=O)[O-])ccc1O
Broken: C-N in CC(=O)Nc1cc([N+](=O)[O-])ccc1O 80.7, C-H in methane, C 104.7
Formed: C-C in acetone, CC(C)=O 84.2, N-H in Nc1cc([N+](=O)[O-])ccc1O 85.9
ΔH = 185.4 - 170.1 = 15.3 kcal/mol